**Electron affinities of radicals, computed (gas phase, 298.15 K, from a machine-learned potential, ±0.5 kcal/mol)**

radical: anion | electron affinity (kcal/mol)
N#Cc1ccc([S])cn1: N#Cc1ccc([S-])cn1 | 75.0
N#Cc1ccc([S])nc1: N#Cc1ccc([S-])nc1 | 75.7